## Calculated reaction energies (gas phase, 298.15 K, machine-learned potential, ±4 kJ/mol)

{"reaction": "CC(C)(C)c1cccc(OCCO)c1 + ClCl -> CC(C)(CCl)c1cccc(OCCO)c1 + Cl", "reaction_enthalpy_kj_per_mol": -119, "gibbs_energy_of_reaction_kj_per_mol": -116}
{"reaction": "CC(C)(C)c1cccc(OCO)c1 + ClCl -> CC(C)(C)c1cccc(OCO)c1Cl + Cl", "reaction_enthalpy_kj_per_mol": -99, "gibbs_energy_of_reaction_kj_per_mol": -95}
{"reaction": "CC(C)(C)c1cccc(OC[N+](=O)[O-])c1 + ClCl -> CC(C)(C)c1cccc(OC(Cl)[N+](=O)[O-])c1 + Cl", "reaction_enthalpy_kj_per_mol": -102, "gibbs_energy_of_reaction_kj_per_mol": -100}